# Computed proton affinities (isolated molecules, 298.15 K, machine-learned potential, ±2 kJ/mol)

## CS(=O)(=O)COC(=O)c1cccc(CO)c1

{"ion_formed": "CS(=O)(=O)COC(=[OH+])c1cccc(CO)c1", "atom": "O", "proton_affinity_kj_per_mol": 862.1}
{"ion_formed": "CS(=O)(=[OH+])COC(=O)c1cccc(CO)c1", "atom": "O", "proton_affinity_kj_per_mol": 847.1}
{"ion_formed": "CS(=O)(=O)COC(=O)c1cccc(C[OH2+])c1", "atom": "O", "proton_affinity_kj_per_mol": 839.0}

## CSCC(=O)C(=O)CS(C)(=O)=O

{"ion_formed": "CSCC(=[OH+])C(=O)CS(C)(=O)=O", "atom": "O", "proton_affinity_kj_per_mol": 838.4}
{"ion_formed": "C[SH+]CC(=O)C(=O)CS(C)(=O)=O", "atom": "S", "proton_affinity_kj_per_mol": 835.3}
{"ion_formed": "CSCC(=O)C(=O)CS(C)(=O)=[OH+]", "atom": "O", "proton_affinity_kj_per_mol": 817.0}
{"ion_formed": "CSCC(=O)C(=[OH+])CS(C)(=O)=O", "atom": "O", "proton_affinity_kj_per_mol": 808.2}

## COC(CCF)=NC[SiH3]

{"ion_formed": "COC(CCF)=[NH+]C[SiH3]", "atom": "N", "proton_affinity_kj_per_mol": 950.0}

## COC(=O)Cc1cccc(C(=O)N=[N+]=[N-])c1

{"ion_formed": "COC(=O)Cc1cccc(C(=[OH+])N=[N+]=[N-])c1", "atom": "O", "proton_affinity_kj_per_mol": 855.9}
{"ion_formed": "COC(=[OH+])Cc1cccc(C(=O)N=[N+]=[N-])c1", "atom": "O", "proton_affinity_kj_per_mol": 846.5}
{"ion_formed": "C[OH+]C(=O)Cc1cccc(C(=O)N=[N+]=[N-])c1", "atom": "O", "proton_affinity_kj_per_mol": 765.4}

## N#CCC1CCC(OC(F)(F)F)CC1

{"ion_formed": "[NH+]#CCC1CCC(OC(F)(F)F)CC1", "atom": "N", "proton_affinity_kj_per_mol": 803.0}

## CC(C)c1nc(C(F)(F)F)co1

{"ion_formed": "CC(C)c1[nH+]c(C(F)(F)F)co1", "atom": "N", "proton_affinity_kj_per_mol": 873.4}

## Nc1ccc(C(Cl)CCC(F)F)cc1

{"ion_formed": "[NH3+]c1ccc(C(Cl)CCC(F)F)cc1", "atom": "N", "proton_affinity_kj_per_mol": 874.5}

## CP(C)C1C(=O)NC(=O)C1CF

{"ion_formed": "C[PH+](C)C1C(=O)NC(=O)C1CF", "atom": "P", "proton_affinity_kj_per_mol": 923.5}
{"ion_formed": "CP(C)C1C(=[OH+])NC(=O)C1CF", "atom": "O", "proton_affinity_kj_per_mol": 840.9}
{"ion_formed": "CP(C)C1C(=O)NC(=[OH+])C1CF", "atom": "O", "proton_affinity_kj_per_mol": 837.3}

## CC(=O)ON1CCC([N+](=O)[O-])C1

{"ion_formed": "CC(=O)O[NH+]1CCC([N+](=O)[O-])C1", "atom": "N", "proton_affinity_kj_per_mol": 905.1}
{"ion_formed": "CC(=[OH+])ON1CCC([N+](=O)[O-])C1", "atom": "O", "proton_affinity_kj_per_mol": 858.1}

## NC(=O)CNC[N+](=O)[O-]

{"ion_formed": "NC(=[OH+])CNC[N+](=O)[O-]", "atom": "O", "proton_affinity_kj_per_mol": 890.4}
{"ion_formed": "NC(=O)C[NH2+]C[N+](=O)[O-]", "atom": "N", "proton_affinity_kj_per_mol": 870.4}

## C#Cc1ccc(C(F)(F)F)nn1

{"ion_formed": "C#Cc1ccc(C(F)(F)F)n[nH+]1", "atom": "N", "proton_affinity_kj_per_mol": 883.4}
{"ion_formed": "C#Cc1ccc(C(F)(F)F)[nH+]n1", "atom": "N", "proton_affinity_kj_per_mol": 873.0}